Bond dissociation enthalpy by substituent, calculated (isolated molecules, 298.15 K, ±0.5 kcal/mol):

substituent,molecule,product,bond dissociation enthalpy (kcal/mol)
methoxymethyl,COCC(O)(C#N)C[Si](C)(C)C,COC[C](O)C[Si](C)(C)C + [C]#N,112.2
4-nitrophenyl,C[Si](C)(C)CC(O)(C#N)c1ccc([N+](=O)[O-])cc1,C[Si](C)(C)C[C](O)c1ccc([N+](=O)[O-])cc1 + [C]#N,95.5
allyl,C=CCC(O)(C#N)C[Si](C)(C)C,C=CC[C](O)C[Si](C)(C)C + [C]#N,112.1
H,C[Si](C)(C)CC(O)C#N,C[Si](C)(C)C[CH]O + [C]#N,113.0
ethyl,CCC(O)(C#N)C[Si](C)(C)C,CC[C](O)C[Si](C)(C)C + [C]#N,113.3
fluoromethyl,C[Si](C)(C)CC(O)(C#N)CF,C[Si](C)(C)C[C](O)CF + [C]#N,110.2
acetoxy,CC(=O)OC(O)(C#N)C[Si](C)(C)C,CC(=O)O[C](O)C[Si](C)(C)C + [C]#N,110.2